Geometry, calculated (gas phase, Å, at the energy minimum)

23
C8H13OP
H 1.582 2.195 -0.090
C 0.104 -0.049 0.942
C 0.294 -2.792 1.203
H -0.061 -3.705 1.680
C 1.031 0.054 -0.030
C 0.217 1.790 -1.694
H 0.010 -2.802 0.151
H -2.628 -2.314 2.099
H 1.734 -0.641 -0.468
P -0.408 -1.342 2.082
O -0.966 1.902 -1.929
H -2.271 -1.624 0.498
C 1.259 1.877 -2.781
H -1.330 1.592 0.497
C -2.171 -1.477 1.573
H 0.782 1.892 -3.755
H 1.381 -2.775 1.282
H 1.952 1.038 -2.712
C -0.310 1.415 0.832
H 1.842 2.789 -2.645
C 0.744 1.526 -0.303
H -0.088 2.021 1.709
H -2.700 -0.570 1.860

Structure: CC(=O)[C@@H]1C=C(P(C)C)C1

26
C9H15NO
H 0.373 -1.726 3.303
O -2.247 -0.564 -3.417
H 2.207 0.642 2.802
H -0.405 -1.515 -0.305
H 1.117 -1.737 -1.210
C 0.879 -1.637 2.344
C -2.717 0.766 -1.496
H 0.638 0.618 3.631
H 0.882 1.690 2.251
H 1.097 2.065 -0.187
H -2.711 1.856 -1.526
H 0.500 -2.413 1.681
C 0.897 1.012 -0.338
C 0.504 -1.025 -0.656
C -1.838 0.216 -2.587
H 0.101 0.211 -3.443
C 0.292 0.323 -1.315
H 2.315 -0.442 0.519
C 1.234 -0.225 0.467
H 1.955 -1.811 2.501
H -3.730 0.394 -1.615
H -0.365 1.766 -2.721
H -2.321 0.475 -0.522
C 1.117 0.709 2.657
C -0.388 0.682 -2.590
N 0.615 -0.328 1.773

Structure: CC(=O)CC1=C[C@@H](N(C)C)C1

20
C7H11NO
C -1.765 -0.212 -1.278
C 0.212 0.202 -0.729
C 1.736 0.711 1.136
N -2.792 -0.971 -0.597
H -2.498 -1.190 0.347
O 1.735 1.811 1.639
C -0.395 -0.850 -1.299
H 1.922 1.469 -0.837
H 1.017 -1.236 1.657
H -2.137 0.052 -2.269
H -1.395 1.154 0.460
C 1.622 0.531 -0.371
H -3.650 -0.440 -0.531
C -1.064 1.005 -0.568
H 1.739 -0.318 3.010
H -1.096 1.959 -1.098
H 2.760 -1.053 1.752
H -0.045 -1.803 -1.673
C 1.812 -0.551 1.953
H 2.281 -0.271 -0.705

Structure: CC(=O)CC1=C[C@@H](N)C1

30
C13H15NO
H -0.806 0.425 -1.534
H 1.787 5.074 -0.827
C -0.094 -1.659 0.021
H 2.625 2.591 -0.921
H -2.407 -4.201 3.268
C -0.311 -3.029 0.123
H -2.686 -2.671 3.836
C -1.122 -3.564 1.119
H -1.280 -4.634 1.173
C 0.626 3.270 -0.709
H 0.161 -3.696 -0.588
C 1.658 2.378 -1.386
C 0.189 0.127 -1.861
H -2.015 -0.687 2.655
H 0.201 0.005 -2.945
C -1.532 -1.350 1.947
H 0.090 5.300 -0.317
H 2.688 -0.204 0.071
H 1.744 2.693 -2.430
N -2.609 -3.248 3.015
O -0.245 2.818 -0.000
C 0.757 4.747 -0.971
C 1.327 0.937 -1.276
H 1.157 -1.884 -1.694
H 0.497 4.951 -2.011
C -1.742 -2.728 2.044
C 0.783 -1.084 -1.053
C 1.846 -0.097 -0.600
H -0.568 0.246 0.900
C -0.719 -0.826 0.954

Structure: CC(=O)CC1=C[C@@H](c2ccc(N)cc2)C1